Reaction enthalpies from bond strengths, computed (isolated molecules, 298.15 K, bond dissociation enthalpies in kcal/mol, ±0.5 kcal/mol)

N#CCNC(=O)CS + methane, C → CSCC(=O)NCC#N + hydrogen, [H][H]: ΔH 12.4 kcal/mol
  broken: S-H in N#CCNC(=O)CS 87.3, C-H in methane, C 104.7
  formed: S-C in CSCC(=O)NCC#N 75.5, H-H in hydrogen, [H][H] 104.1